Electron affinities of radicals (computed, isolated molecules, 298.15 K, from a machine-learned potential, ±0.6 kcal/mol)

radical	anion	electron affinity (kcal/mol)
Cc1cccc2c1[N]C(C(C)(C)C)=C2	Cc1cccc2cc(C(C)(C)C)[n-]c12	56.6
Cc1cccc2c1[N]C(C(C)C)=C2	Cc1cccc2cc(C(C)C)[n-]c12	56.0
Cc1cccc2c1[N]C(CN)=C2	Cc1cccc2cc(CN)[n-]c12	58.5
Cc1cccc2c1[N]C(Cc1ccccc1)=C2	Cc1cccc2cc(Cc3ccccc3)[n-]c12	58.0